Geometry, computed (isolated molecules, Å, at the energy minimum)

25
C10H10N4O
H -3.550 1.444 -1.408
C 2.651 -1.371 1.161
C -0.922 -1.154 0.144
C -1.507 1.139 -0.775
C -2.571 1.890 -1.302
C -1.052 3.728 -1.522
N -1.751 -0.170 -0.401
H -2.686 -0.516 -0.526
C 2.207 -3.505 1.743
C -0.073 2.911 -0.995
C -2.333 3.194 -1.677
C 1.330 -1.643 0.898
N -0.283 1.639 -0.624
H 2.210 -4.525 2.080
H 0.147 -3.332 1.138
N 1.063 -2.929 1.249
O -1.404 -2.255 0.384
H -0.825 4.744 -1.804
H 3.150 -0.433 0.987
H 4.222 -2.712 2.021
H 0.610 0.154 0.110
N 0.358 -0.798 0.360
H 0.936 3.274 -0.855
H -3.133 3.793 -2.086
C 3.205 -2.565 1.701

Structure: O=C(Nc1ccccn1)Nc1ccc[nH]1

24
C9H8N6O
O 0.062 0.491 2.651
H 2.088 -0.175 1.668
C 0.157 0.245 1.464
N -4.773 1.315 0.961
H -4.528 1.639 2.966
N -4.216 0.965 -0.183
H 3.825 -0.868 0.300
H -0.631 0.081 -0.411
H -2.062 1.050 2.958
C 1.320 -0.790 -2.556
C 2.616 -1.166 -2.850
N 0.908 -0.456 -1.325
H 4.566 -1.483 -1.986
C 1.795 -0.488 -0.338
C 3.135 -0.855 -0.532
H 0.562 -0.749 -3.326
C -2.672 1.028 2.072
H 2.895 -1.426 -3.859
C 3.541 -1.196 -1.805
N 1.388 -0.145 0.947
N -0.860 0.316 0.556
N -2.941 0.648 -0.264
C -2.163 0.673 0.829
C -4.013 1.345 2.062

Structure: O=C(Nc1ccccn1)Nc1ccnnn1

23
C8H8N6O
C 0.772 2.961 -1.596
N 2.265 -3.106 0.637
N -0.898 -1.902 1.139
C -0.315 3.822 -1.609
H -0.239 4.794 -2.072
N 1.384 -2.086 0.461
C 0.300 -2.567 1.045
N 0.747 1.747 -1.044
O -2.405 -0.247 0.911
C -1.548 2.132 -0.428
C -1.491 3.388 -1.010
H 3.202 -3.024 0.289
N 0.427 -3.813 1.576
H -1.635 -2.397 1.611
H 2.185 -5.027 1.547
C -0.391 1.348 -0.475
C -1.271 -0.635 0.703
H -2.366 4.023 -0.992
C 1.680 -4.112 1.295
H -2.437 1.755 0.047
N -0.292 0.064 0.064
H 1.711 3.251 -2.048
H 0.617 -0.369 -0.052

Structure: O=C(Nc1ccccn1)Nc1nc[nH]n1

42
C20H18N2O2
H 2.966 0.200 -5.045
H 1.657 -3.275 0.913
C -1.305 -1.585 4.667
C 1.130 -0.786 -1.345
C 0.958 0.895 -4.717
C -0.051 2.099 -6.372
H -0.139 0.565 -3.062
C -1.759 1.434 4.821
H -2.384 -1.749 4.735
H -0.821 -2.536 4.894
H -2.341 2.287 5.164
C -0.149 -0.384 0.677
H 1.060 2.476 -8.168
H -0.939 2.626 -6.696
C -2.347 0.920 3.507
H -2.615 1.784 2.895
H 3.065 1.238 -7.316
C -0.053 -1.946 2.540
H 2.359 -2.548 -1.352
O 2.690 -0.833 -3.128
C -1.421 0.040 2.713
N -0.115 1.554 -5.156
C 2.172 1.328 -6.714
H -0.724 1.762 4.664
O -1.817 0.501 5.879
C 1.064 2.016 -7.192
H -0.941 -1.080 6.722
C -0.917 -1.171 3.274
C -1.036 0.407 1.447
H 0.097 -0.212 5.578
H -0.124 0.927 -1.025
H -3.275 0.393 3.743
C 0.252 -0.008 -0.627
C 0.357 -1.582 1.235
C 1.620 -0.425 -2.710
C 2.136 0.749 -5.455
N 0.777 0.376 -3.433
C 1.652 -1.972 -0.773
H -1.417 1.326 1.017
H 0.334 -2.865 2.964
C -0.920 -0.583 5.754
C 1.266 -2.363 0.480

Structure: O=C(Nc1ccccn1)c1ccc2cc3c(cc2c1)CCOCC3